Computed bond dissociation enthalpies (gas phase, 298.15 K, ±0.02 eV):

**CC(C)C1CC(N)CO1**

bond: radicals formed; bond dissociation enthalpy (eV)
C-H: [CH2]C(C)C1CC(N)CO1 + [H] (hydrogen atom); 4.405
N-H: CC(C)C1CC([NH])CO1 + [H] (hydrogen atom); 4.337
C-H: CC(C)C1[CH]C(N)CO1 + [H] (hydrogen atom); 4.257
C-H: C[C](C)C1CC(N)CO1 + [H] (hydrogen atom); 4.225
C-H: CC(C)C1CC(N)[CH]O1 + [H] (hydrogen atom); 4.074
C-H: CC(C)[C]1CC(N)CO1 + [H] (hydrogen atom); 4.035
C-H: CC(C)C1C[C](N)CO1 + [H] (hydrogen atom); 3.980
C-C: [CH3] (methyl radical) + C[CH]C1CC(N)CO1; 3.877
C-N: CC(C)C1C[CH]CO1 + [NH2] (amino radical); 3.662
C-C: C[CH]C (isopropyl radical) + NC1C[CH]OC1; 3.637

**CC(=O)c1[nH]ccc1C**

C-H: CC(=O)c1[nH]c[c]c1C + [H] (hydrogen atom); 5.178
C-H: CC(=O)c1[nH][c]cc1C + [H] (hydrogen atom); 5.175
C-C: C[C]=O (acetyl radical) + Cc1[c][nH]cc1; 4.796
C-C: CC(=O)c1[c]cc[nH]1 + [CH3] (methyl radical); 4.721
C-H: [CH2]C(=O)c1[nH]ccc1C + [H] (hydrogen atom); 4.187
N-H: CC(=O)C1=C(C)C=C[N]1 + [H] (hydrogen atom); 4.165
C-H: [CH2]c1cc[nH]c1C(C)=O + [H] (hydrogen atom); 3.851
C-C: [CH3] (methyl radical) + Cc1cc[nH]c1[C]=O; 3.736

**CC(C)COCOCS(C)(=O)=O**

C-H: [CH2]S(=O)(=O)COCOCC(C)C + [H] (hydrogen atom); 4.534
C-H: [CH2]C(C)COCOCS(C)(=O)=O + [H] (hydrogen atom); 4.429
C-H: CC(C)CO[CH]OCS(C)(=O)=O + [H] (hydrogen atom); 4.284
C-H: C[C](C)COCOCS(C)(=O)=O + [H] (hydrogen atom); 4.226
C-H: CC(C)[CH]OCOCS(C)(=O)=O + [H] (hydrogen atom); 4.199
C-H: CC(C)COCO[CH]S(C)(=O)=O + [H] (hydrogen atom); 4.153
C-O: [CH2]OCC(C)C + CS(=O)(=O)C[O]; 3.954
C-O: CC(C)C[O] + [CH2]OCS(C)(=O)=O; 3.915
C-C: [CH3] (methyl radical) + C[CH]COCOCS(C)(=O)=O; 3.883
C-C: C[CH]C (isopropyl radical) + [CH2]OCOCS(C)(=O)=O; 3.754
C-O: CC(C)COC[O] + [CH2]S(C)(=O)=O; 3.736
C-O: [CH2]C(C)C + CS(=O)(=O)COC[O]; 3.695
C-S: CC(C)COCOC[S](=O)=O + [CH3] (methyl radical); 3.136
C-S: [CH2]OCOCC(C)C + C[S](=O)=O; 2.924